**Reaction energies (computed, gas phase, 298.15 K, ±0.5 kcal/mol)**

reaction: heat of reaction (kcal/mol), ΔG (kcal/mol)
- C=NC(=O)CCC#N + C -> C=NC(=O)CC + CC#N: 2.0, 0.5
- C=NC(=O)CCCl + O -> C=NC(=O)CCO + Cl: 3.8, 4.6
- C=NC(=O)CCOC + ClCl -> C=NC(=O)CCOCCl + Cl: -32.5, -31.6
- C=NC(=O)CCl + C -> C=NC=O + CCCl: 7.3, 5.7